**Acidities (calculated, isolated molecules, 298.15 K, from a machine-learned potential, ±2 kJ/mol)**

CC(CCc1ccccc1)CC(N)=O

ion formed: atom | deprotonation enthalpy (kJ/mol)
CC(CCc1ccccc1)CC([NH-])=O: N | 1494.9
CC([CH-]C(N)=O)CCc1ccccc1: C | 1543.6

COc1ccc(NC(=O)NCC(C)=O)cc1

COc1ccc(NC(=O)N[CH-]C(C)=O)cc1: C | 1435.4
COc1ccc([N-]C(=O)NCC(C)=O)cc1: N | 1435.8
COc1ccc(NC(=O)[N-]CC(C)=O)cc1: N | 1444.7
[CH2-]C(=O)CNC(=O)Nc1ccc(OC)cc1: C | 1446.9

CC1CCNCC1

CC1CC[N-]CC1: N | 1632.7

C#CC(C=C)OC(C)=N

[C-]#CC(C=C)OC(C)=N: C | 1540.4

CC(=O)OCC(C)OC(C)=O

[CH2-]C(=O)OCC(C)OC(C)=O: C | 1533.6
[CH2-]C(=O)OC(C)COC(C)=O: C | 1545.3

COC(=O)CS(=O)(=O)NCN(C)C

COC(=O)CS(=O)(=O)[N-]CN(C)C: N | 1425.6
COC(=O)[CH-]S(=O)(=O)NCN(C)C: C | 1426.3

NN=Cc1ccc(C(F)(F)F)cc1

[NH-]N=Cc1ccc(C(F)(F)F)cc1: N | 1463.6

CC(=O)Nc1cc(C(C)(C)C)n[nH]1

CC(=O)[N-]c1cc(C(C)(C)C)n[nH]1: N | 1414.8
CC(=O)Nc1cc(C(C)(C)C)n[n-]1: N | 1444.1
[CH2-]C(=O)Nc1cc(C(C)(C)C)n[nH]1: C | 1504.0

NCCC=CCC(=O)O

NCCC=CCC(=O)[O-]: O | 1425.8
NCCC=C[CH-]C(=O)O: C | 1473.0